Reaction enthalpies from bond strengths (computed, gas phase, 298.15 K, bond dissociation enthalpies in kJ/mol, machine-learned potential, ±3 kJ/mol)

CSc1c(C(C)(C)C)cccc1C(F)(F)F + ClCl -> Cl + CC(C)(C)c1cccc(C(F)(F)F)c1SCCl
Broken: H-C in CSc1c(C(C)(C)C)cccc1C(F)(F)F 397.9, Cl-Cl in ClCl 242.0
Formed: H-Cl in Cl 431.1, C-Cl in CC(C)(C)c1cccc(C(F)(F)F)c1SCCl 315.6
ΔH = 639.9 - 746.7 = -106.8 kJ/mol